Calculated geometry (isolated molecules, Å, at the energy minimum)

32
C10H17NO3S
C -1.49 -1.28 4.24
H 3.99 -0.88 -2.83
H 0.52 -2.14 0.48
S -0.04 -1.50 3.21
C -0.83 0.76 1.77
H -1.19 3.11 -2.91
C -0.03 -0.49 -0.76
O -0.80 2.87 -2.06
H -1.30 -1.82 5.17
H -2.37 -1.70 3.76
H -1.56 0.99 2.55
H 0.12 1.22 2.06
H 2.54 -1.44 -3.69
C -0.30 1.01 -0.68
H -1.66 -0.23 4.49
H 3.00 0.27 -3.71
O 2.69 0.31 -0.92
C 0.40 -1.06 0.58
H 0.63 1.53 -0.47
C 2.20 -0.33 -1.84
H -2.28 0.89 0.18
N 0.93 -0.81 -1.81
H -1.58 -1.23 1.42
C -1.31 1.33 0.44
C -0.62 -0.75 1.67
C -0.84 1.52 -1.99
O -1.29 0.85 -2.88
H 1.37 -0.64 0.86
H -0.96 -0.97 -1.06
H -1.45 2.40 0.51
C 2.97 -0.63 -3.10
H 0.55 -1.15 -2.68

Structure: CS[C@H]1CC[C@H](C(=O)O)[C@@H](NC(C)=O)C1

32
C10H17NO3S
H -0.70 0.49 0.50
H 0.89 3.83 1.28
H 1.84 -0.03 1.62
H -2.59 -1.41 0.25
C 0.05 0.58 -2.70
H 0.98 2.46 -2.20
C -0.73 -0.57 -2.04
H -0.55 2.18 -1.39
C -3.07 -1.34 -0.73
H 0.47 -1.21 4.42
H -0.51 0.98 -3.54
H 0.98 -1.46 -1.12
C 0.27 -1.15 2.31
H 0.98 0.17 -3.09
H 1.15 -2.60 3.58
H -0.52 -1.86 -0.31
O -0.89 -1.49 2.14
N 0.94 -0.43 1.38
C 1.04 -1.52 3.55
O 0.59 3.24 0.57
H -2.96 -2.28 -1.27
C 0.37 1.70 -1.71
H -4.13 -1.13 -0.59
H 2.03 -1.06 3.58
S -2.41 0.03 -1.70
C 0.02 -1.06 -0.81
O 2.41 2.15 1.28
C 1.46 2.22 0.53
H -0.82 -1.39 -2.75
H 2.05 0.72 -0.78
C 1.10 1.16 -0.48
C 0.27 0.07 0.19

Structure: CS[C@H]1CC[C@@H](C(=O)O)[C@H](NC(C)=O)C1

32
C10H17NO3S
C -0.76 -3.18 0.14
S 0.94 2.00 2.48
O -1.83 -3.01 0.70
C 0.03 2.12 -0.16
C -0.14 -4.55 -0.01
H -1.48 -0.81 0.08
H -0.93 -5.27 -0.19
H 1.43 -0.15 0.68
H 0.15 4.24 1.96
H -1.85 1.44 -0.96
C -0.43 -0.78 -0.21
H 0.35 -4.81 0.93
H 0.22 -0.70 1.83
H -0.98 3.35 3.02
H 2.03 0.68 -3.55
O 1.14 0.80 -3.19
H 0.60 -4.59 -0.81
C 1.03 -0.03 -2.14
C -0.80 1.47 -1.26
H -0.31 3.14 -0.00
H -0.74 2.04 -2.18
N -0.04 -2.16 -0.40
C -0.35 0.02 -1.51
H 0.53 3.99 3.67
H 0.88 -2.33 -0.76
C 0.07 3.54 2.79
H 1.08 2.17 -0.45
H -1.01 -0.44 -2.25
C -0.07 1.32 1.14
C 0.37 -0.12 0.92
O 1.95 -0.73 -1.79
H -1.11 1.33 1.48

Structure: CS[C@H]1CC[C@@H](C(=O)O)[C@@H](NC(C)=O)C1